## Tautomers, calculated (gas phase, 298.15 K, machine-learned potential, ±0.4 kcal/mol)

{"tautomer_a": "NCCSCC(N)=O", "tautomer_b": "N=C(O)CSCCN", "delta_h_a_to_b_kcal_per_mol": 12.8, "delta_g_a_to_b_kcal_per_mol": 12.8}
{"tautomer_a": "NCCSCC(N)=O", "tautomer_b": "NCCSC=C(N)O", "delta_h_a_to_b_kcal_per_mol": 16.0, "delta_g_a_to_b_kcal_per_mol": 17.1}